Isomers of C7H11NO3S (computed, isolated molecules, 298.15 K, from a machine-learned potential, ±0.2 kcal/mol)

isomer: relative enthalpy (kcal/mol)
C[S@](=O)/C=N/OC(=O)CC1CC1: 0.4
C[S@](=O)/C=N\OC(=O)CC1CC1: 0.0